Heats of reaction (calculated, gas phase, 298.15 K, ±0.5 kcal/mol)

| reaction | type | ΔH (kcal/mol) | Gibbs energy of reaction (kcal/mol) |
| --- | --- | --- | --- |
| [C-]#[N+]CC#C + [H][H] (hydrogen) = [C-]#[N+]CC=C | hydrogenation of the C#C bond to C=C | -45.3 | -36.2 |
| [C-]#[N+]CC#C = C#CCC#N (cyanomethylacetylene) | rearrangement of the isocyanide to the nitrile | -23.8 | -23.5 |
| [C-]#[N+]CC#C + C (methane) = C#CC (propyne) + [C-]#[N+]C (methyl isocyanide) | exchange of groups with methane | -3.0 | -3.3 |
| [C-]#[N+]CC#C + C (methane) = C#C (acetylene) + [C-]#[N+]CC | exchange of groups with methane | 0.5 | 0.6 |
| C=NC(=O)CCC(C)=O + C#N (hydrogen cyanide) = C=NC(=O)CCC(C)(O)C#N | addition of hydrogen cyanide to the carbonyl group | -9.8 | 2.6 |
| C=NC(=O)CCC(C)=O + C (methane) = C=NC=O + CCCC(C)=O | exchange of groups with methane | 14.7 | 12.3 |
| C=NC(=O)CCC(C)=O + ClCl (chlorine) = C=NC(=O)C(Cl)CC(C)=O + Cl (hydrogen chloride) | chlorination of a saturated carbon | -25.7 | -25.2 |
| C=NC(=O)CCC(C)=O + O (water) = C=NC(=O)CCC(C)(O)O | hydration of the carbonyl group | -5.0 | 7.6 |
| NCC1CCCC1Br = NCC1C=CCC1 + Br (hydrogen bromide) | loss of hydrogen bromide | 17.1 | 6.5 |
| NCC1CCCC1Br + N (ammonia) = NCC1CCCC1N + Br (hydrogen bromide) | exchange of bromine for amino | 5.6 | 6.1 |
| NCC1CCCC1Br + ClCl (chlorine) = NCC1C(Cl)CCC1Br + Cl (hydrogen chloride) | chlorination of a saturated carbon | -30.6 | -29.9 |
| NCC1CCCC1Br + Cl (hydrogen chloride) = NCC1CCCC1Cl + Br (hydrogen bromide) | exchange of bromine for chlorine | 2.1 | 1.9 |
| OC1C=CC1 + Cl (hydrogen chloride) = OC1CC(Cl)C1 | addition of hydrogen chloride to the C=C bond | -20.5 | -9.8 |
| OC1C=CC1 + [H][H] (hydrogen) = OC1CCC1 (hydroxycyclobutane) | hydrogenation of the C=C bond | -33.7 | -24.8 |
| OC1C=CC1 + Br (hydrogen bromide) = OC1CCC1Br | addition of hydrogen bromide to the C=C bond | -23.7 | -13.0 |
| OC1C=CC1 + ClCl (chlorine) = OC1(Cl)C=CC1 + Cl (hydrogen chloride) | chlorination of a saturated carbon | -33.7 | -33.1 |
| CCCCO (1-butanol) + C (methane) = CC (ethane) + CCCO (1-propanol) | exchange of groups with methane | 2.6 | 1.9 |
| CCCCO (1-butanol) + ClCl (chlorine) = CCCC(O)Cl + Cl (hydrogen chloride) | chlorination of a saturated carbon | -35.1 | -34.4 |
| CCCCO (1-butanol) = C=CCC (1-butene) + O (water) | loss of water | 8.2 | -2.7 |
| CCCCO (1-butanol) + ClCl (chlorine) = CC(Cl)CCO + Cl (hydrogen chloride) | chlorination of a saturated carbon | -32.8 | -32.1 |
| FC(F)(F)OC=CS + O (water) = OC(S)COC(F)(F)F | addition of water to the C=C bond | -9.7 | 1.7 |
| FC(F)(F)OC=CS + Cl (hydrogen chloride) = FC(F)(F)OC(Cl)CS | addition of hydrogen chloride to the C=C bond | -13.7 | -2.7 |
| FC(F)(F)OC=CS + Br (hydrogen bromide) = FC(F)(F)OC(Br)CS | addition of hydrogen bromide to the C=C bond | -14.9 | -3.8 |
| FC(F)(F)OC=CS + C=CC=C (1,3-butadiene) = FC(F)(F)OC1CC=CCC1S | Diels-Alder reaction with 1,3-butadiene | -41.9 | -26.9 |